Calculated positions (Å) and forces (eV/Å, ±0.009), distorted molecules. Atoms in the order of the SMILES, hydrogens last

C=CC/C=C\S[C@@H](C=C)OC(F)(F)F

Energy above the relaxed shape: 8.988 eV

C1: at (0.476, -0.266, 3.841); force (-4.782, -3.470, 0.449)
C2: at (-0.858, -0.794, 3.579); force (7.360, 6.104, -2.364)
C3: at (-1.678, -0.215, 2.266); force (-1.399, -6.853, 8.222)
C4: at (-1.040, 0.735, 1.679); force (4.311, 9.863, -9.591)
C5: at (-0.280, 0.637, 0.346); force (-2.313, -0.435, 6.412)
S6: at (0.385, -0.919, -0.058); force (-1.914, 0.551, -1.480)
C7: at (0.188, -0.477, -1.945); force (10.931, -6.258, 2.409)
C8: at (-0.958, 0.024, -2.471); force (-2.247, -8.306, 3.732)
C9: at (-1.002, 1.091, -3.053); force (2.379, 7.425, -3.824)
O10: at (1.421, 0.376, -2.000); force (1.440, 0.627, -1.622)
C11: at (2.786, -0.156, -2.396); force (-15.716, -12.082, 1.156)
F12: at (2.471, -0.912, -3.614); force (1.551, 1.294, 1.954)
F13: at (3.138, -1.032, -1.480); force (0.722, -0.501, -0.109)
F14: at (3.499, 0.676, -2.549); force (9.968, 11.389, -2.450)
H15: at (0.891, 0.487, 3.253); force (0.476, 0.992, -0.962)
H16: at (1.093, -0.728, 4.608); force (-0.239, 0.228, 0.015)
H17: at (-1.281, -1.479, 4.154); force (-1.867, -2.999, 2.298)
H18: at (-1.809, -1.213, 2.066); force (-0.445, -2.144, -2.934)
H19: at (-2.455, -0.057, 2.935); force (-2.442, 1.587, 0.207)
H20: at (-1.433, 1.904, 1.937); force (1.496, -3.256, -0.649)
H21: at (0.144, 1.489, -0.141); force (0.000, 0.466, -0.081)
H22: at (0.766, -1.640, -2.383); force (-2.671, 3.181, 0.744)
H23: at (-1.682, -0.826, -2.227); force (-0.219, 2.003, -0.706)
H24: at (-1.870, 1.454, -3.365); force (-3.524, 1.523, -1.565)
H25: at (-0.114, 1.729, -3.311); force (-0.857, -0.929, 0.741)

Bond to hydrogen, length, relaxed length, force on H away from its neighbour:
C1–H15 1.042 1.082 1.450
C1–H16 1.087 1.080 -0.222
C2–H17 0.989 1.085 4.210
C3–H18 1.026 1.094 2.714
C3–H19 1.037 1.092 2.204
C4–H20 1.260 1.084 -3.620
C5–H21 1.069 1.082 0.408
C7–H22 1.371 1.091 -4.063
C8–H23 1.143 1.082 -1.502
C9–H24 0.991 1.079 4.136
C9–H25 1.123 1.079 -1.375

C=CC1=NOCC1

Energy above the relaxed shape: 1.033 eV

C1: at (-2.298, 0.458, 0.300); force (-5.981, -1.682, 0.726)
C2: at (-1.299, 1.220, 0.147); force (6.058, -2.326, -0.961)
C3: at (0.067, 0.587, -0.094); force (0.421, 3.922, 1.223)
N4: at (1.143, 1.385, -0.173); force (-2.854, -2.022, -0.305)
O5: at (2.206, 0.564, -0.431); force (1.735, -0.649, 0.539)
C6: at (1.885, -0.839, -0.044); force (1.592, 1.030, -4.191)
C7: at (0.427, -0.827, -0.157); force (-2.570, -3.219, 0.247)
H8: at (-2.311, -0.642, 0.244); force (0.209, 0.744, -0.003)
H9: at (-3.305, 0.969, 0.472); force (1.322, -1.070, -0.155)
H10: at (-1.271, 2.222, 0.242); force (-0.213, 3.183, 0.141)
H11: at (2.221, -1.035, 0.911); force (0.831, -0.196, 2.064)
H12: at (2.469, -1.466, -0.817); force (-1.093, 0.849, 1.360)
H13: at (0.018, -1.234, -1.112); force (0.442, 0.068, 0.502)
H14: at (0.013, -1.518, 0.670); force (0.103, 1.365, -1.187)

Bond to hydrogen, length, relaxed length, force on H away from its neighbour:
C1–H8 1.102 1.081 -0.745
C1–H9 1.142 1.079 -1.667
C2–H10 1.007 1.083 3.175
C6–H11 1.031 1.091 2.220
C6–H12 1.154 1.086 -1.925
C7–H13 1.116 1.092 -0.616
C7–H14 1.154 1.087 -1.704